## Conformers, computed (isolated molecules, atoms numbered as in the SMILES, hydrogens last, ±0.004 eV)

### C#CN[C@@H](Cl)c1onnc1S[C@@H](S)NC#C

conformer	shape	relative energy (eV)
1	C2-N3-C4-Cl5 68°; N3-C4-C6-O7 113°; N9-C10-S11-C12 -60°; C10-S11-C12-S13 174°; S11-C12-S13-H21 68°	0.000
2	C2-N3-C4-Cl5 70°; N3-C4-C6-O7 160°; N9-C10-S11-C12 86°; C10-S11-C12-S13 -66°; S11-C12-S13-H21 48°	0.063
3	C2-N3-C4-Cl5 69°; N3-C4-C6-O7 -43°; N9-C10-S11-C12 -61°; C10-S11-C12-S13 -51°; S11-C12-S13-H21 -33°	0.070
4	C2-N3-C4-Cl5 66°; N3-C4-C6-O7 114°; N9-C10-S11-C12 -77°; C10-S11-C12-S13 -176°; S11-C12-S13-H21 52°; hydrogen bond N3-H···N14 2.22 Å	0.097
5	C2-N3-C4-Cl5 70°; N3-C4-C6-O7 -53°; N9-C10-S11-C12 -82°; C10-S11-C12-S13 -171°; S11-C12-S13-H21 51°	0.116

### C#CN[C@@H](S)Sc1nnoc1[C@H](Cl)NC#C

conformer	shape	relative energy (eV)
1	C2-N3-C4-S5 -61°; N3-C4-S5-H20 58°; N3-C4-S6-C7 45°; C4-S6-C7-N8 72°; O10-C11-C12-Cl13 80°	0.000
2	C2-N3-C4-S5 -58°; N3-C4-S5-H20 -169°; N3-C4-S6-C7 63°; C4-S6-C7-N8 84°; O10-C11-C12-Cl13 81°	0.077
3	C2-N3-C4-S5 -60°; N3-C4-S5-H20 59°; N3-C4-S6-C7 59°; C4-S6-C7-N8 92°; O10-C11-C12-Cl13 62°	0.105
4	C2-N3-C4-S5 164°; N3-C4-S5-H20 -48°; N3-C4-S6-C7 72°; C4-S6-C7-N8 67°; O10-C11-C12-Cl13 86°	0.118
5	C2-N3-C4-S5 168°; N3-C4-S5-H20 -50°; N3-C4-S6-C7 -69°; C4-S6-C7-N8 59°; O10-C11-C12-Cl13 78°	0.178

### Nc1ccc(CC(=O)O/N=C\C=O)cc1

conformer	shape	relative energy (eV)
1	H16-N1-C2-C3 157°; C4-C5-C6-C7 118°; C5-C6-C7-O8 101°; C6-C7-O9-N10 -6°; C7-O9-N10-C11 175°	0.000
2	H16-N1-C2-C3 -157°; C4-C5-C6-C7 99°; C5-C6-C7-O8 149°; C6-C7-O9-N10 -178°; C7-O9-N10-C11 -167°	0.003

### N#Cc1ccc(/C=C/C(=O)CCCl)cc1

conformer	shape	relative energy (eV)
1	C5-C6-C7-C8 0°; C7-C8-C9-O10 1°; C8-C9-C11-C12 179°; C9-C11-C12-Cl13 180°	0.000
2	C5-C6-C7-C8 7°; C7-C8-C9-O10 2°; C8-C9-C11-C12 -163°; C9-C11-C12-Cl13 74°	0.028
3	C5-C6-C7-C8 173°; C7-C8-C9-O10 177°; C8-C9-C11-C12 -166°; C9-C11-C12-Cl13 74°	0.036
4	C5-C6-C7-C8 173°; C7-C8-C9-O10 168°; C8-C9-C11-C12 117°; C9-C11-C12-Cl13 -70°	0.036

### N#Cc1ccc(/C=C\C(=O)CCCl)cc1

conformer	shape	relative energy (eV)
1	C5-C6-C7-C8 -35°; C7-C8-C9-O10 133°; C8-C9-C11-C12 170°; C9-C11-C12-Cl13 -74°	0.000
2	C5-C6-C7-C8 -164°; C7-C8-C9-O10 -11°; C8-C9-C11-C12 -179°; C9-C11-C12-Cl13 -179°	0.018
3	C5-C6-C7-C8 42°; C7-C8-C9-O10 -143°; C8-C9-C11-C12 120°; C9-C11-C12-Cl13 -66°	0.034
4	C5-C6-C7-C8 90°; C7-C8-C9-O10 -180°; C8-C9-C11-C12 180°; C9-C11-C12-Cl13 -180°	0.063

### Clc1ccc([C@@H]2CC[C@@H]2[C@H]2CO2)cc1

conformer	shape	relative energy (eV)
1	C4-C5-C6-C7 153°; C8-C9-C10-C11 95°	0.000
2	C4-C5-C6-C7 -176°; C8-C9-C10-C11 105°	0.003
3	C4-C5-C6-C7 -12°; C8-C9-C10-C11 -16°	0.026
4	C4-C5-C6-C7 -166°; C8-C9-C10-C11 -22°	0.049
5	C4-C5-C6-C7 -167°; C8-C9-C10-C11 -141°	0.053